Bonds broken and formed, calculated (gas phase, 298.15 K, bond dissociation enthalpies in kcal/mol, ±0.5 kcal/mol)

C#Cc1cc(OC)on1 + chloromethane, CCl → methane, C + C#Cc1noc(OC)c1Cl: ΔH 0.9 kcal/mol
  broken: H-C in C#Cc1cc(OC)on1 122.5, C-Cl in chloromethane, CCl 83.6
  formed: H-C in methane, C 104.7, C-Cl in C#Cc1noc(OC)c1Cl 100.5